**Conformers (computed, isolated molecules, atoms numbered as in the SMILES, hydrogens last, ±0.4 kJ/mol)**

OCN1CSC[C@@H]1Br:

| conformer | shape | ΔE (kJ/mol) |
| --- | --- | --- |
| 1 | H9-O1-C2-N3 60°; O1-C2-N3-C4 53° | 0.00 |
| 2 | H9-O1-C2-N3 -60°; O1-C2-N3-C4 -67° | 6.96 |
| 3 | H9-O1-C2-N3 63°; O1-C2-N3-C4 -165° | 7.20 |
| 4 | H9-O1-C2-N3 -88°; O1-C2-N3-C4 176° | 9.22 |
| 5 | H9-O1-C2-N3 -55°; O1-C2-N3-C4 169° | 22.56 |

CC(=O)N[C@@H]1CN[C@@H](N)Cc2ccccc21:

| conformer | shape | ΔE (kJ/mol) |
| --- | --- | --- |
| 1 | C1-C2-N4-C5 174°; C2-N4-C5-C6 -84°; N7-C8-N9-H26 -56° | 0.00 |
| 2 | C1-C2-N4-C5 173°; C2-N4-C5-C6 -83°; N7-C8-N9-H26 -43° | 1.90 |
| 3 | C1-C2-N4-C5 -174°; C2-N4-C5-C6 -70°; N7-C8-N9-H26 -66° | 4.28 |
| 4 | C1-C2-N4-C5 15°; C2-N4-C5-C6 -158°; N7-C8-N9-H26 -176° | 5.68 |
| 5 | C1-C2-N4-C5 177°; C2-N4-C5-C6 50°; N7-C8-N9-H26 -175° | 7.17 |

CC(=O)N[C@@H]1CN[C@H](N)Cc2ccccc21:

| conformer | shape | ΔE (kJ/mol) |
| --- | --- | --- |
| 1 | C1-C2-N4-C5 -173°; C2-N4-C5-C6 -76°; N7-C8-N9-H26 174° | 0.00 |
| 2 | C1-C2-N4-C5 -176°; C2-N4-C5-C6 -132°; N7-C8-N9-H26 -128°; hydrogen bond N4-H···N9 2.11 Å | 2.71 |
| 3 | C1-C2-N4-C5 -170°; C2-N4-C5-C6 -78°; N7-C8-N9-H26 44° | 3.06 |
| 4 | C1-C2-N4-C5 171°; C2-N4-C5-C6 -76°; N7-C8-N9-H26 -66° | 3.21 |
| 5 | C1-C2-N4-C5 178°; C2-N4-C5-C6 49°; N7-C8-N9-H26 -68° | 11.19 |

C1C[C@@H]2CCOCC[C@@H]2CN1:

| conformer | shape | ΔE (kJ/mol) |
| --- | --- | --- |
| 1 | C4 on C3 equatorial; C8 on C9 axial | 0.00 |
| 2 | C4 on C3 axial; C8 on C9 equatorial | 3.34 |
| 3 | differs in other angles | 14.05 |
| 4 | differs in other angles | 20.78 |

C1C[C@@H]2CCOCC[C@H]2CN1:

| conformer | shape | ΔE (kJ/mol) |
| --- | --- | --- |
| 1 | C4 on C3 equatorial; C8 on C9 equatorial | 0.00 |
| 2 | C4 on C3 equatorial; C8 on C9 equatorial | 1.90 |
| 3 | differs in other angles | 26.94 |
| 4 | differs in other angles | 31.94 |

COCC#CC(C)(C)C:

| conformer | shape | ΔE (kJ/mol) |
| --- | --- | --- |
| 1 | C1-O2-C3-C4 -65° | 0.00 |
| 2 | C1-O2-C3-C4 180° | 4.82 |